Calculated binding of pairs of molecules (gas phase, best geometry found, against the relaxed molecules far apart, ±0.004 eV)

pair,interaction energy (eV),closest contact
C[SiH2]CCO with CCO,-0.301,H···O 1.88 Å